Computed bond dissociation enthalpy by substituent (gas phase, 298.15 K, ±0.02 eV)

substituent	molecule	product	bond dissociation enthalpy (eV)
propynyl	CC#CCC(C)N=O	CC#C[CH]C(C)N=O + [H]	3.799
chloro	CC(CCl)N=O	CC([CH]Cl)N=O + [H]	4.148
silyl	CC(C[SiH3])N=O	CC([CH][SiH3])N=O + [H]	4.198
methyl	CCC(C)N=O	C[CH]C(C)N=O + [H]	4.216
fluoro	CC(CF)N=O	CC([CH]F)N=O + [H]	4.229